Electron affinities of radicals (calculated, isolated molecules, 298.15 K, from a machine-learned potential, ±0.5 kcal/mol)

| radical | anion | electron affinity (kcal/mol) |
| --- | --- | --- |
| Cc1nccc(C[NH])n1 | Cc1nccc(C[NH-])n1 | 29.0 |